# Torsional energies of Cc1ccc(CS(C)(=O)=O)cc1, calculated (isolated molecules, the rest relaxed at each angle, atoms numbered as in the SMILES, hydrogens last, machine-learned potential, ±0.1 kcal/mol)

{"c5_c6_s7_c8_angle_degrees": -150, "relative_energy_kcal_per_mol": 3.0}
{"c5_c6_s7_c8_angle_degrees": -120, "relative_energy_kcal_per_mol": 4.7}
{"c5_c6_s7_c8_angle_degrees": -90, "relative_energy_kcal_per_mol": 2.2}
{"c5_c6_s7_c8_angle_degrees": -60, "relative_energy_kcal_per_mol": 0.0}
{"c5_c6_s7_c8_angle_degrees": -30, "relative_energy_kcal_per_mol": 1.2}
{"c5_c6_s7_c8_angle_degrees": 0, "relative_energy_kcal_per_mol": 3.1}
{"c5_c6_s7_c8_angle_degrees": 30, "relative_energy_kcal_per_mol": 1.2}
{"c5_c6_s7_c8_angle_degrees": 60, "relative_energy_kcal_per_mol": 0.0}
{"c5_c6_s7_c8_angle_degrees": 90, "relative_energy_kcal_per_mol": 2.2}
{"c5_c6_s7_c8_angle_degrees": 120, "relative_energy_kcal_per_mol": 4.7}
{"c5_c6_s7_c8_angle_degrees": 150, "relative_energy_kcal_per_mol": 3.0}
{"c5_c6_s7_c8_angle_degrees": 180, "relative_energy_kcal_per_mol": 1.4}